# Isomers, computed (isolated molecules, 298.15 K)

## C12H13NO3 (±0.03 eV)

isomer: enthalpy above the lowest of these (eV)
O=C(O)N1CC[C@@H](c2ccccc2)CC1=O: 0.000
NC(=O)[C@@H]1C[C@@H](Cc2ccccc2)OC1=O: 0.202
NC(=O)[C@@H]1C[C@H](Cc2ccccc2)C(=O)O1: 0.320
O=C(O)[C@@H]1CC(=O)N(Cc2ccccc2)C1: 0.374
CC(=O)N[C@@H]1COC(=O)[C@@H]1c1ccccc1: 0.632
CC(=O)NC/C=C/c1cccc(C(=O)O)c1: 0.734
Nc1ccc(CC(=O)/C=C\CC(=O)O)cc1: 1.249
C=CO[C@@H](/C=C/Oc1ccccc1)C(N)=O: 2.810
C=C(CO/C=C\OC(C)=O)c1ccncc1: 2.994
CC(C)(C)c1ccc2cc([N+](=O)[O-])oc2c1: 4.352
C=C(C)/C=C/[C@@H](O)c1ccc([N+](=O)[O-])cc1: 5.014
C=C[C@@H](O/C=C/Cc1ccccc1)[N+](=O)[O-]: 5.638

## C10H11F5 (±0.011 eV)

FC(F)[C@@H]1CCCC[C@@H]1C#CC(F)(F)F: 0.000
FC(F)[C@@H]1CCCC[C@H]1C#CC(F)(F)F: 0.008

## C9H6N4 (±0.02 eV)

c1cnc2[nH]c3cncnc3c2c1: 0.000
c1cnc2c(cnc3cc[nH]c32)n1: 0.360
c1cnc2cc3[nH]ncc3nc2c1: 0.788
C#Cc1nc2ncnnc2cc1C: 3.168

## C12H17FN2O2S2 (±0.013 eV)

NC(=O)[C@@]1(/N=C/[C@@H]2CS[C@@H]3COCC[C@@H]23)[C@H](S)[C@@H]1F: 0.000
NC(=O)[C@@]1(/N=C/[C@@H]2CS[C@H]3COCC[C@@H]23)[C@H](F)[C@@H]1S: 0.034
NC(=O)[C@@]1(/N=C/[C@@H]2CS[C@H]3COCC[C@H]23)[C@@H](F)[C@@H]1S: 0.146
NC(=O)[C@@]1(/N=C\[C@@H]2CS[C@H]3COCC[C@H]23)[C@@H](F)[C@@H]1S: 0.252

## C7H12O (±0.008 eV)

CC[C@@H]1CC[C@H]1C=O: 0.000
CC[C@@H]1CC[C@@H]1C=O: 0.050

## C9H10N2O3S (±0.011 eV)

CC(=O)NCC(=O)O/N=C/c1cccs1: 0.000
CC(=O)NCC(=O)O/N=C\c1cccs1: 0.019

## C9H11NO4 (±0.03 eV)

N[C@@H](OC(=O)O)c1cccc(CO)c1: 0.000
O=C(O)COCOCc1ccncc1: 1.121
COc1ccc([C@@H](C)O[N+](=O)[O-])cc1: 4.727

## C8H12O (±0.008 eV)

C=C(C)/C=C/[C@@H](C)C=O: 0.000
C=C(C)/C=C\[C@@H](C)C=O: 0.163